**Torsional profiles of C=CCC[SiH3] (calculated, gas phase, the rest relaxed at each angle, atoms numbered as in the SMILES, hydrogens last, from a machine-learned potential, ±0.4 kJ/mol)**

| C1-C2-C3-C4 angle (degrees) | energy (kJ/mol) |
| --- | --- |
| 0 | 0.0 |
| 30 | 5.0 |
| 60 | 9.4 |
| 90 | 3.6 |
| 120 | 0.0 |
| 150 | 4.1 |
| 180 | 9.1 |
| 210 | 4.1 |
| 240 | 0.0 |
| 270 | 3.6 |
| 300 | 9.4 |
| 330 | 5.0 |